# Enthalpies of homolysis (calculated, isolated molecules, 298.15 K, machine-learned potential, ±0.02 eV)

## O=C=NCF

| bond | radicals formed | enthalpy of homolysis (eV) |
| --- | --- | --- |
| C-F | [CH2]N=C=O + [F] | 4.664 |
| C-H | O=C=N[CH]F + [H] | 4.132 |
| C-N | [N]=C=O + [CH2]F | 4.096 |

## Clc1ccc2c(Br)c[nH]c2c1

| bond | radicals formed | enthalpy of homolysis (eV) |
| --- | --- | --- |
| C-H | Clc1ccc2c(Br)[c][nH]c2c1 + [H] | 5.245 |
| C-H | Clc1[c]c2[nH]cc(Br)c2cc1 + [H] | 5.007 |
| C-H | Clc1[c]cc2c(Br)c[nH]c2c1 + [H] | 4.985 |
| C-H | Clc1c[c]c2c(Br)c[nH]c2c1 + [H] | 4.962 |
| C-Cl | [Cl] + Brc1c[nH]c2c[c]ccc12 | 4.210 |
| N-H | Clc1ccc2c(c1)[N]C=C2Br + [H] | 3.865 |
| C-Br | Clc1ccc2[c]c[nH]c2c1 + [Br] | 3.803 |